## Bond dissociation enthalpy by substituent, computed (gas phase, 298.15 K, machine-learned potential, ±0.5 kcal/mol)

substituent	molecule	product	bond dissociation enthalpy (kcal/mol)
dimethylphosphino	CP(C)[SiH2]CCc1ccccc1	CP(C)[SiH]CCc1ccccc1 + [H]	89.0
silyl	[SiH3][SiH2]CCc1ccccc1	[SiH3][SiH]CCc1ccccc1 + [H]	89.4
carbamoyl	NC(=O)[SiH2]CCc1ccccc1	NC(=O)[SiH]CCc1ccccc1 + [H]	92.1
H	[SiH3]CCc1ccccc1	[SiH2]CCc1ccccc1 + [H]	92.5
chloro	Cl[SiH2]CCc1ccccc1	Cl[SiH]CCc1ccccc1 + [H]	92.6
fluoromethyl	FC[SiH2]CCc1ccccc1	FC[SiH]CCc1ccccc1 + [H]	93.0
fluoro	F[SiH2]CCc1ccccc1	F[SiH]CCc1ccccc1 + [H]	94.9